A distorted molecule, computed forces (kJ/mol/Å, ±0.9) and positions (Å). Atoms in the order of the SMILES, hydrogens last

**CO/C=C(/NC(C)=O)C1CC1**

Energy above the relaxed shape: 52.4 kJ/mol

atom,Fx (kJ/mol/Å),Fy (kJ/mol/Å),Fz (kJ/mol/Å),x (Å),y (Å),z (Å)
C1,-63.3,-177.7,108.6,-3.460,0.567,-0.327
O2,-207.9,48.0,-2.0,-2.230,-0.148,-0.602
C3,103.1,-111.7,-35.6,-1.159,0.539,-0.168
C4,-207.2,58.2,21.4,0.049,-0.054,-0.296
N5,229.4,272.1,128.0,1.197,0.590,0.035
C6,-137.0,-298.3,-149.8,1.408,1.918,0.559
C7,7.2,-68.6,235.4,2.828,2.254,0.816
O8,21.2,77.2,37.6,0.447,2.633,0.721
C9,18.7,20.6,-147.5,0.232,-1.402,-0.832
C10,82.9,-49.0,-72.3,0.905,-2.448,0.001
C11,6.8,-181.4,-126.8,-0.556,-2.540,-0.324
H12,90.1,40.9,-2.5,-4.320,-0.051,-0.681
H13,45.4,-1.6,-76.7,-3.637,0.675,0.776
H14,20.7,67.4,-48.2,-3.496,1.532,-0.775
H15,-12.2,79.8,28.9,-1.296,1.504,0.233
H16,71.2,-31.1,-0.7,2.006,0.029,-0.058
H17,38.2,157.8,-99.2,3.088,3.139,0.342
H18,-20.8,-12.5,-77.6,2.948,2.452,1.911
H19,7.0,-40.4,-31.6,3.543,1.488,0.580
H20,-11.7,-2.0,70.0,0.467,-1.431,-1.914
H21,-62.8,13.9,30.6,1.649,-3.074,-0.513
H22,4.4,16.2,69.3,1.195,-2.169,0.983
H23,22.6,106.8,92.1,-0.846,-3.341,-1.063
H24,-46.0,15.7,48.6,-1.247,-2.372,0.460